# Calculated conformers (isolated molecules, atoms numbered as in the SMILES, hydrogens last, machine-learned potential, ±0.004 eV)

## NCc1cccc2cc(C=O)[nH]c12

conformer	shape	ΔE (eV)
1	H14-N1-C2-C3 66°; N1-C2-C3-C4 -140°; C8-C9-C10-O11 178°	0.000
2	H14-N1-C2-C3 -57°; N1-C2-C3-C4 -101°; C8-C9-C10-O11 -179°	0.136
3	H14-N1-C2-C3 -58°; N1-C2-C3-C4 -71°; C8-C9-C10-O11 180°	0.187
4	H14-N1-C2-C3 -64°; N1-C2-C3-C4 -179°; C8-C9-C10-O11 -180°	0.280
5	H14-N1-C2-C3 -54°; N1-C2-C3-C4 -100°; C8-C9-C10-O11 -1°	0.321

## CC(=O)CC(=O)Nc1ccccc1

conformer	shape	ΔE (eV)
1	C1-C2-C4-C5 -145°; C2-C4-C5-O6 151°; C4-C5-N7-C8 -180°; C5-N7-C8-C9 7°; hydrogen bond N7-H···O3 1.91 Å	0.000
2	C1-C2-C4-C5 -138°; C2-C4-C5-O6 146°; C4-C5-N7-C8 -179°; C5-N7-C8-C9 -178°; hydrogen bond N7-H···O3 1.94 Å	0.001
3	C1-C2-C4-C5 158°; C2-C4-C5-O6 -161°; C4-C5-N7-C8 179°; C5-N7-C8-C9 -5°; hydrogen bond N7-H···O3 1.89 Å	0.001

## C#C[C@H](NC(=O)[C@H]1N[C@H]1O)Oc1cc(OCC)c2c(c1)nnn2C

conformer	shape	ΔE (eV)
1	C2-C3-N4-C5 118°; C3-N4-C5-O6 3°; N4-C5-C7-N8 151°; N8-C9-O10-H31 50°; C2-C3-O11-C12 -163°; hydrogen bond O10-H···O6 1.93 Å	0.000
2	C2-C3-N4-C5 118°; C3-N4-C5-O6 2°; N4-C5-C7-N8 -4°; N8-C9-O10-H31 43°; C2-C3-O11-C12 -166°	0.079
3	C2-C3-N4-C5 141°; C3-N4-C5-O6 -6°; N4-C5-C7-N8 155°; N8-C9-O10-H31 48°; C2-C3-O11-C12 -172°; hydrogen bond O10-H···O6 1.91 Å	0.125
4	C2-C3-N4-C5 146°; C3-N4-C5-O6 -16°; N4-C5-C7-N8 -77°; N8-C9-O10-H31 -53°; C2-C3-O11-C12 67°; hydrogen bond N4-H···O10 1.98 Å	0.154

## C#C[C@H](NC(=O)[C@@H]1N[C@H]1O)Oc1cc(OCC)c2c(c1)nnn2C

conformer	shape	ΔE (eV)
1	C2-C3-N4-C5 117°; C3-N4-C5-O6 5°; N4-C5-C7-N8 -160°; N8-C9-O10-H31 2°; C2-C3-O11-C12 -164°	0.000
2	C2-C3-N4-C5 156°; C3-N4-C5-O6 -7°; N4-C5-C7-N8 -162°; N8-C9-O10-H31 3°; C2-C3-O11-C12 -81°	0.021
3	C2-C3-N4-C5 158°; C3-N4-C5-O6 -9°; N4-C5-C7-N8 2°; N8-C9-O10-H31 -94°; C2-C3-O11-C12 -96°	0.051
4	C2-C3-N4-C5 156°; C3-N4-C5-O6 -8°; N4-C5-C7-N8 1°; N8-C9-O10-H31 -96°; C2-C3-O11-C12 -100°	0.089

## C#C[C@H](NC(=O)[C@@H]1N[C@@H]1O)Oc1cc(OCC)c2c(c1)nnn2C

conformer	shape	ΔE (eV)
1	C2-C3-N4-C5 165°; C3-N4-C5-O6 -23°; N4-C5-C7-N8 -4°; N8-C9-O10-H31 -51°; C2-C3-O11-C12 -95°; hydrogen bond N4-H···N8 2.16 Å	0.000
2	C2-C3-N4-C5 126°; C3-N4-C5-O6 -10°; N4-C5-C7-N8 7°; N8-C9-O10-H31 -111°; C2-C3-O11-C12 -173°	0.001
3	C2-C3-N4-C5 118°; C3-N4-C5-O6 -1°; N4-C5-C7-N8 -139°; N8-C9-O10-H31 -47°; C2-C3-O11-C12 -168°; hydrogen bond O10-H···O6 1.91 Å	0.025
4	C2-C3-N4-C5 163°; C3-N4-C5-O6 -5°; N4-C5-C7-N8 14°; N8-C9-O10-H31 -137°; C2-C3-O11-C12 87°	0.032
5	C2-C3-N4-C5 -61°; C3-N4-C5-O6 13°; N4-C5-C7-N8 -153°; N8-C9-O10-H31 -47°; C2-C3-O11-C12 -177°; hydrogen bond O10-H···O6 1.86 Å	0.107

## C=C[C@]1(O)CC[C@@H](C)CC[C@H]1OC(=O)c1ccccc1

conformer	shape	ΔE (eV)
1	C1-C2-C3-O4 6°; C2-C3-O4-H24 65°; C10-C11-O12-C13 -106°; C11-O12-C13-O14 0°; O12-C13-C15-C16 -4°	0.000
2	C1-C2-C3-O4 -134°; C2-C3-O4-H24 67°; C10-C11-O12-C13 -89°; C11-O12-C13-O14 0°; O12-C13-C15-C16 5°	0.019
3	C1-C2-C3-O4 -132°; C2-C3-O4-H24 64°; C10-C11-O12-C13 -93°; C11-O12-C13-O14 -2°; O12-C13-C15-C16 174°	0.051
4	C1-C2-C3-O4 1°; C2-C3-O4-H24 69°; C10-C11-O12-C13 -113°; C11-O12-C13-O14 2°; O12-C13-C15-C16 -6°	0.064
5	C1-C2-C3-O4 -9°; C2-C3-O4-H24 -52°; C10-C11-O12-C13 -138°; C11-O12-C13-O14 4°; O12-C13-C15-C16 5°	0.089